Reaction enthalpies from bond strengths, calculated (gas phase, 298.15 K, bond dissociation enthalpies in kJ/mol, ±2 kJ/mol)

FN1CCN=N1 + O (water) -> ON1CCN=N1 + F (hydrogen fluoride); broken N-F in FN1CCN=N1 255.8, O-H in O (water) 496.4; formed N-O in ON1CCN=N1 237.1, F-H in F (hydrogen fluoride) 570.3; ΔH 752.2 - 807.4 = -55.2 kJ/mol

O=C(O)CN1CCN=N1 + F (hydrogen fluoride) -> O=C(O)F + CN1CCN=N1; broken C-C in O=C(O)CN1CCN=N1 350.0, F-H in F (hydrogen fluoride) 570.3; formed C-F in O=C(O)F 508.9, C-H in CN1CCN=N1 390.1; ΔH 920.3 - 899.0 = 21.3 kJ/mol